**Geometry (calculated, gas phase, Å, at the energy minimum)**

23
C6H13O3P
C -0.448 0.703 -0.254
H 2.806 -1.499 -1.686
H 0.946 0.847 -1.834
C -1.663 0.162 -0.121
H -3.991 0.067 2.470
O -4.172 1.155 -0.053
H 1.324 -2.208 0.295
H -1.926 -0.763 -0.620
C 3.062 -0.599 -1.123
H -0.244 1.628 0.277
C 0.665 0.125 -1.062
H 3.956 -0.815 -0.539
H 2.187 0.717 0.318
O -3.341 -0.212 1.818
C 1.906 -0.194 -0.219
O -2.456 2.216 1.507
C 1.610 -1.284 0.803
H 0.329 -0.782 -1.571
P -2.881 0.971 0.871
H 2.489 -1.494 1.411
H -4.256 2.074 -0.321
H 3.303 0.188 -1.837
H 0.795 -1.003 1.469

Structure: CC(C)C/C=C/P(=O)(O)O

37
C13H14N6O2S2
O 0.739 2.399 1.778
S -5.200 0.447 -0.677
C 3.291 -1.194 2.751
S 0.986 -2.935 1.927
C 1.772 -1.729 0.951
N 1.187 -1.493 -0.193
C 2.393 1.276 0.861
C -0.204 -3.119 0.687
H -3.585 3.665 -1.185
H 2.593 -0.661 3.399
H 3.277 -0.139 -0.445
H 4.285 -0.769 2.867
C -5.089 2.167 -0.773
H -1.027 -3.803 0.798
C -3.845 2.624 -1.080
C -0.961 0.500 -1.665
H -1.509 -2.873 -1.657
H 4.308 0.343 0.890
C -1.581 -0.778 -1.458
N -2.859 -0.862 -1.155
H 2.547 2.178 0.275
N -1.609 1.643 -1.557
H 0.945 -0.060 -1.455
C -0.794 -2.060 -1.556
N 2.913 -1.105 1.354
N 1.458 1.198 1.718
C -3.519 0.302 -1.056
H -0.156 -2.034 -2.442
H -5.972 2.758 -0.596
H 3.337 -2.241 3.050
H 0.138 2.397 -1.756
N 0.367 0.548 -2.040
C -2.922 1.549 -1.249
H 0.047 2.197 2.412
C 3.282 0.088 0.621
O 0.909 1.852 -2.002
C 0.060 -2.275 -0.341

Structure: CN(C/C=N/O)c1nc(Cc2nc3sccc3nc2NO)cs1